# Calculated isomers (isolated molecules, 298.15 K)

## C7H10F3N (±0.9 kJ/mol)

isomer	enthalpy above the lowest of these (kJ/mol)
C=C[C@]1(C(F)F)CNC[C@H]1F	0
C=C[C@]1(C(F)F)CNC[C@@H]1F	4

## C13H21N5O3S3 (±1.4 kJ/mol)

isomer	enthalpy above the lowest of these (kJ/mol)
CS[C@H]1C[C@@H]2C[C@](NC(=O)Nc3cnc[nH]3)(S(N)(=O)=O)C[C@@H]2CS1	0
CS[C@H]1C[C@@H]2C[C@](NC(=O)Nc3cnc[nH]3)(S(N)(=O)=O)C[C@H]2CS1	8
CS[C@H]1C[C@H]2C[C@](NC(=O)Nc3cnc[nH]3)(S(N)(=O)=O)C[C@@H]2CS1	10
CS[C@H]1C[C@H]2C[C@@](NC(=O)Nc3cnc[nH]3)(S(N)(=O)=O)C[C@H]2CS1	19

## C8H8F3N (±2 kJ/mol)

isomer	enthalpy above the lowest of these (kJ/mol)
N#CCC1=CCC[C@H]1C(F)(F)F	0
N#CC/C=C/[C@H]1C[C@@H]1C(F)(F)F	102
C#C[C@H](C=C)N/C=C/C(F)(F)F	251

## C8H9BrN4O2 (±3 kJ/mol)

isomer	enthalpy above the lowest of these (kJ/mol)
CC(=O)[C@H](C)C(=O)Nc1nnncc1Br	0
N#C[C@]1(C=O)C[C@@H]2N(/C=N/O)CN[C@@]21Br	172

## C11H18N2O4S (±3 kJ/mol)

isomer	enthalpy above the lowest of these (kJ/mol)
CO[C@H]1CCc2c(S(N)(=O)=O)cn(CCO)c2C1	0
C[C@H](CN(C)C)[C@@H](C(=O)c1ccon1)S(C)(=O)=O	161

## C8H18NOP (±0.9 kJ/mol)

isomer	enthalpy above the lowest of these (kJ/mol)
CN(C)[C@H]1C[C@H](P(C)C)CO1	0
CN(C)[C@H]1C[C@@H](P(C)C)CO1	1